# Electron affinities of radicals, computed (gas phase, 298.15 K, ±3 kJ/mol)

radical,anion,electron affinity (kJ/mol)
O=C(NCc1cc[nH]c1)[C]1CCCCCC1,O=C(NCc1cc[nH]c1)[C-]1CCCCCC1,131.4
O=C(NCO)[C]1CCCC1,O=C(NCO)[C-]1CCCC1,151.3
O=C(NCCc1cccc2ccc3c(c12)[N]CCC3)c1nnon1,O=C(NCCc1cccc2ccc3c(c12)[N-]CCC3)c1nnon1,227.5
O=C(NCC1=C[N]C=C1)C1CCCCCC1,O=C(NCc1cc[n-]c1)C1CCCCCC1,242.6
[O]CNC(=O)C1CCCC1,O=C(NC[O-])C1CCCC1,244.4
O=C([N]Cc1cc[nH]c1)C1CCCCCC1,O=C([N-]Cc1cc[nH]c1)C1CCCCCC1,255.1
[O]N=CSc1nc(C(=O)NCCCc2ccccc2)c(Br)o1,O=C(NCCCc1ccccc1)c1nc(SC=N[O-])oc1Br,257.0
[O]CNC(=O)c1nnns1,O=C(NC[O-])c1nnns1,287.2
O=C([N]CO)C1CCCC1,O=C([N-]CO)C1CCCC1,294.9
O=C([N]CCCc1ccccc1)c1nc(SC=NO)oc1Br,O=C([N-]CCCc1ccccc1)c1nc(SC=NO)oc1Br,303.1
O=C([N]c1ccn[nH]1)NCOC(=O)n1cnnc1CCO,O=C([N-]c1ccn[nH]1)NCOC(=O)n1cnnc1CCO,314.2
O=C([N]c1ccnnc1)NCCC1CCCO1,O=C([N-]c1ccnnc1)NCCC1CCCO1,314.5
O=C([N]CCC1CCCO1)Nc1ccnnc1,O=C([N-]CCC1CCCO1)Nc1ccnnc1,325.6
O=C([N]Cc1ccncc1)c1nn[nH]n1,O=C([N-]Cc1ccncc1)c1nn[nH]n1,338.2
O=C(NCOC(=O)n1cnnc1CCO)NC1=CC=N[N]1,O=C(NCOC(=O)n1cnnc1CCO)Nc1ccn[n-]1,363.5
O=C([N]CCc1cccc2ccc3c(c12)NCCC3)c1nnon1,O=C([N-]CCc1cccc2ccc3c(c12)NCCC3)c1nnon1,382.9
O=C([N]CO)c1nnns1,O=C([N-]CO)c1nnns1,383.6
O=C([N]COC(=O)n1cnnc1CCO)Nc1ccn[nH]1,O=C([N-]COC(=O)n1cnnc1CCO)Nc1ccn[nH]1,425.0
O=C(NCc1ccncc1)C1=N[N]N=N1,O=C(NCc1ccncc1)c1nn[n-]n1,457.0